Conformers (computed, gas phase, atoms numbered as in the SMILES, hydrogens last, ±0.1 kcal/mol)

**O=C(/C=C\CO)c1ccc(F)cc1**

conformer,shape,relative energy (kcal/mol)
1,O1-C2-C3-C4 -25°; C3-C4-C5-O6 77°; C4-C5-O6-H18 -70°; O1-C2-C7-C8 166°; hydrogen bond O6-H···O1 2.00 Å,0.00
2,O1-C2-C3-C4 -23°; C3-C4-C5-O6 -27°; C4-C5-O6-H18 59°; O1-C2-C7-C8 165°; hydrogen bond O6-H···O1 1.82 Å,0.83
3,O1-C2-C3-C4 -12°; C3-C4-C5-O6 -169°; C4-C5-O6-H18 -179°; O1-C2-C7-C8 -15°,1.34
4,O1-C2-C3-C4 7°; C3-C4-C5-O6 175°; C4-C5-O6-H18 180°; O1-C2-C7-C8 -167°,1.34

**O=C(/C=C/CO)c1cccs1**

conformer,shape,relative energy (kcal/mol)
1,O1-C2-C3-C4 0°; C3-C4-C5-O6 0°; C4-C5-O6-H16 -179°; O1-C2-C7-C8 179°,0.00
2,O1-C2-C3-C4 -7°; C3-C4-C5-O6 -6°; C4-C5-O6-H16 -67°; O1-C2-C7-C8 178°,0.03
3,O1-C2-C3-C4 4°; C3-C4-C5-O6 5°; C4-C5-O6-H16 68°; O1-C2-C7-C8 1°,0.62
4,O1-C2-C3-C4 0°; C3-C4-C5-O6 0°; C4-C5-O6-H16 180°; O1-C2-C7-C8 0°,0.71
5,O1-C2-C3-C4 0°; C3-C4-C5-O6 -124°; C4-C5-O6-H16 58°; O1-C2-C7-C8 -1°,1.44

19
O=C(/C=C/CO)c1cccs1 conformer 1, 0.00 kcal/mol
O -1.588 -0.160 1.756
C -0.905 -0.149 0.744
C 0.494 0.344 0.737
C 1.043 0.795 1.866
C 2.433 1.310 1.980
O 3.075 1.254 0.721
C -1.459 -0.637 -0.527
C -0.887 -0.710 -1.777
C -1.767 -1.245 -2.747
C -2.985 -1.567 -2.210
S -3.074 -1.224 -0.542
H 1.062 0.336 -0.180
H 0.448 0.791 2.772
H 2.970 0.712 2.723
H 2.396 2.339 2.356
H 3.970 1.578 0.825
H 0.122 -0.392 -1.991
H -1.514 -1.387 -3.786
H -3.835 -1.989 -2.720

19
O=C(/C=C/CO)c1cccs1 conformer 2, 0.03 kcal/mol
O 0.232 -1.997 -1.226
C -0.050 -0.988 -0.599
C 0.987 -0.047 -0.108
C 2.280 -0.357 -0.224
C 3.405 0.515 0.231
O 3.005 1.793 0.682
C -1.454 -0.670 -0.300
C -1.997 0.377 0.410
C -3.408 0.308 0.484
C -3.902 -0.789 -0.172
S -2.672 -1.737 -0.874
H 0.685 0.878 0.361
H 2.544 -1.305 -0.678
H 4.143 0.593 -0.574
H 3.910 0.041 1.073
H 2.662 2.278 -0.070
H -1.410 1.159 0.866
H -4.027 1.030 0.994
H -4.934 -1.082 -0.274

19
O=C(/C=C/CO)c1cccs1 conformer 3, 0.62 kcal/mol
O -0.728 1.045 -1.736
C -0.383 0.529 -0.687
C 0.648 -0.538 -0.633
C 1.286 -0.915 -1.742
C 2.336 -1.975 -1.802
O 2.554 -2.650 -0.581
C -0.993 0.964 0.584
C -1.962 1.931 0.709
C -2.354 2.142 2.050
C -1.676 1.332 2.923
S -0.566 0.318 2.122
H 0.891 -0.992 0.319
H 1.032 -0.420 -2.674
H 2.088 -2.677 -2.604
H 3.290 -1.519 -2.071
H 1.770 -3.165 -0.382
H -2.357 2.452 -0.149
H -3.101 2.855 2.361
H -1.775 1.282 3.994

19
O=C(/C=C/CO)c1cccs1 conformer 4, 0.71 kcal/mol
O 1.551 0.973 1.155
C 0.658 0.553 0.439
C 0.172 -0.846 0.515
C 0.720 -1.694 1.388
C 0.316 -3.115 1.552
O -0.730 -3.427 0.654
C 0.025 1.450 -0.547
C 0.357 2.768 -0.750
C -0.415 3.378 -1.763
C -1.324 2.512 -2.315
S -1.241 0.965 -1.608
H -0.625 -1.175 -0.137
H 1.517 -1.335 2.029
H 0.006 -3.274 2.591
H 1.191 -3.750 1.375
H -0.966 -4.347 0.775
H 1.133 3.251 -0.176
H -0.310 4.405 -2.075
H -2.034 2.709 -3.100

**O=C(/C=C\CO)c1cccs1**

conformer,shape,relative energy (kcal/mol)
1,O1-C2-C3-C4 20°; C3-C4-C5-O6 -72°; C4-C5-O6-H16 70°; O1-C2-C7-C8 -177°; hydrogen bond O6-H···O1 1.97 Å,0.00
2,O1-C2-C3-C4 21°; C3-C4-C5-O6 -73°; C4-C5-O6-H16 70°; O1-C2-C7-C8 3°; hydrogen bond O6-H···O1 1.97 Å,0.56
3,O1-C2-C3-C4 -1°; C3-C4-C5-O6 -179°; C4-C5-O6-H16 -180°; O1-C2-C7-C8 179°,1.14

19
O=C(/C=C\CO)c1cccs1 conformer 1, 0.00 kcal/mol
O 1.082 0.952 0.898
C 0.367 0.144 0.314
C -0.921 -0.325 0.865
C -1.614 0.338 1.804
C -1.207 1.639 2.449
O -0.129 1.483 3.347
C 0.784 -0.391 -0.987
C 0.132 -1.254 -1.840
C 0.869 -1.510 -3.019
C 2.062 -0.835 -3.033
S 2.297 0.107 -1.633
H -1.321 -1.248 0.469
H -2.548 -0.103 2.131
H -0.963 2.369 1.672
H -2.040 2.028 3.031
H 0.632 1.295 2.784
H -0.836 -1.680 -1.633
H 0.538 -2.158 -3.815
H 2.815 -0.851 -3.803

19
O=C(/C=C\CO)c1cccs1 conformer 2, 0.56 kcal/mol
O 1.471 0.106 0.319
C 0.300 -0.163 0.077
C -0.591 -0.807 1.064
C -0.371 -0.797 2.387
C 0.800 -0.147 3.080
O 2.006 -0.855 2.882
C -0.260 0.164 -1.245
C 0.439 0.718 -2.291
C -0.368 0.940 -3.429
C -1.668 0.554 -3.227
S -1.912 -0.077 -1.665
H -1.477 -1.297 0.681
H -1.096 -1.303 3.014
H 0.623 -0.133 4.153
H 0.896 0.887 2.738
H 2.223 -0.712 1.952
H 1.490 0.946 -2.216
H -0.012 1.363 -4.355
H -2.491 0.612 -3.920

19
O=C(/C=C\CO)c1cccs1 conformer 3, 1.14 kcal/mol
O 0.997 -0.236 -1.287
C 0.339 0.032 -0.289
C -0.870 -0.729 0.075
C -1.336 -1.744 -0.667
C -0.758 -2.269 -1.939
O -1.607 -3.329 -2.360
C 0.749 1.137 0.591
C 0.165 1.629 1.736
C 0.885 2.714 2.290
C 1.998 3.019 1.553
S 2.179 2.005 0.195
H -1.396 -0.457 0.978
H -2.229 -2.262 -0.339
H 0.265 -2.614 -1.773
H -0.706 -1.473 -2.685
H -1.252 -3.689 -3.174
H -0.743 1.233 2.163
H 0.597 3.240 3.186
H 2.721 3.794 1.747

**O=C(Cl)/C=C/[C@H](O)Cc1ccccc1**

conformer,shape,relative energy (kcal/mol)
1,O1-C2-C4-C5 -180°; C4-C5-C6-O7 3°; C5-C6-O7-H18 -176°; C5-C6-C8-C9 -178°; C6-C8-C9-C10 -94°,0.00
2,O1-C2-C4-C5 179°; C4-C5-C6-O7 8°; C5-C6-O7-H18 66°; C5-C6-C8-C9 -61°; C6-C8-C9-C10 98°,1.19
3,O1-C2-C4-C5 -180°; C4-C5-C6-O7 -133°; C5-C6-O7-H18 -171°; C5-C6-C8-C9 177°; C6-C8-C9-C10 83°,1.33
4,O1-C2-C4-C5 179°; C4-C5-C6-O7 11°; C5-C6-O7-H18 62°; C5-C6-C8-C9 58°; C6-C8-C9-C10 80°,1.66
5,O1-C2-C4-C5 1°; C4-C5-C6-O7 -132°; C5-C6-O7-H18 60°; C5-C6-C8-C9 -66°; C6-C8-C9-C10 -82°,1.88

**O=C(Cl)/C=C\[C@H](O)c1ccc(Cl)cc1**

conformer,shape,relative energy (kcal/mol)
1,O1-C2-C4-C5 -7°; C4-C5-C6-O7 -150°; C5-C6-O7-H18 -175°; C5-C6-C8-C9 70°,0.00
2,O1-C2-C4-C5 18°; C4-C5-C6-O7 -76°; C5-C6-O7-H18 73°; C5-C6-C8-C9 -65°; hydrogen bond O7-H···O1 2.10 Å,0.43
3,O1-C2-C4-C5 -11°; C4-C5-C6-O7 -139°; C5-C6-O7-H18 70°; C5-C6-C8-C9 -89°,0.59
4,O1-C2-C4-C5 -20°; C4-C5-C6-O7 64°; C5-C6-O7-H18 -66°; C5-C6-C8-C9 149°; hydrogen bond O7-H···O1 1.94 Å,1.97
5,O1-C2-C4-C5 24°; C4-C5-C6-O7 25°; C5-C6-O7-H18 -64°; C5-C6-C8-C9 -128°; hydrogen bond O7-H···O1 1.92 Å,2.12

**O=C(Cl)/C=C/[C@H](O)c1ccc([N+](=O)[O-])cc1**

conformer,shape,relative energy (kcal/mol)
1,O1-C2-C4-C5 -180°; C4-C5-C6-O7 3°; C5-C6-O7-H20 -178°; C5-C6-C8-C9 71°; C10-C11-N12-O13 0°,0.00
2,O1-C2-C4-C5 -1°; C4-C5-C6-O7 2°; C5-C6-O7-H20 -178°; C5-C6-C8-C9 -107°; C10-C11-N12-O13 1°,0.29
3,O1-C2-C4-C5 180°; C4-C5-C6-O7 -122°; C5-C6-O7-H20 57°; C5-C6-C8-C9 -79°; C10-C11-N12-O13 0°,0.72
4,O1-C2-C4-C5 -2°; C4-C5-C6-O7 -124°; C5-C6-O7-H20 59°; C5-C6-C8-C9 -68°; C10-C11-N12-O13 -179°,1.05
5,O1-C2-C4-C5 180°; C4-C5-C6-O7 136°; C5-C6-O7-H20 174°; C5-C6-C8-C9 80°; C10-C11-N12-O13 179°,1.18